Bond dissociation enthalpies (calculated, gas phase, 298.15 K, ±0.02 eV)

**CONC(O)C(=O)O**

| bond | radicals formed | bond dissociation enthalpy (eV) |
| --- | --- | --- |
| O-H | CONC(O)C([O])=O + hydrogen atom ([H]) | 4.772 |
| C-O | CONC(O)[C]=O + hydroxyl radical ([OH]) | 4.754 |
| O-H | CONC([O])C(=O)O + hydrogen atom ([H]) | 4.719 |
| C-H | [CH2]ONC(O)C(=O)O + hydrogen atom ([H]) | 4.222 |
| C-C | CON[CH]O + O=[C]O | 3.774 |
| N-H | CO[N]C(O)C(=O)O + hydrogen atom ([H]) | 3.633 |
| C-H | CON[C](O)C(=O)O + hydrogen atom ([H]) | 3.601 |
| C-O | CON[CH]C(=O)O + hydroxyl radical ([OH]) | 3.593 |
| C-N | CO[NH] + O=C(O)[CH]O | 2.450 |
| N-O | methoxy radical (C[O]) + [NH]C(O)C(=O)O | 2.402 |
| C-O | methyl radical ([CH3]) + [O]NC(O)C(=O)O | 2.395 |

**CP(C)C(N)C(=O)O**

| bond | radicals formed | bond dissociation enthalpy (eV) |
| --- | --- | --- |
| O-H | CP(C)C(N)C([O])=O + hydrogen atom ([H]) | 4.782 |
| C-O | CP(C)C(N)[C]=O + hydroxyl radical ([OH]) | 4.759 |
| C-H | [CH2]P(C)C(N)C(=O)O + hydrogen atom ([H]) | 4.288 |
| N-H | CP(C)C([NH])C(=O)O + hydrogen atom ([H]) | 4.276 |
| C-C | CP(C)[CH]N + O=[C]O | 3.599 |
| C-H | CP(C)[C](N)C(=O)O + hydrogen atom ([H]) | 3.407 |
| C-N | CP(C)[CH]C(=O)O + amino radical ([NH2]) | 3.290 |
| C-P | methyl radical ([CH3]) + C[P]C(N)C(=O)O | 3.269 |
| C-P | C[P]C + N[CH]C(=O)O | 2.323 |